Isomers, computed (gas phase, 298.15 K)

C13H17NS (±0.011 eV)

| isomer | enthalpy above the lowest of these (eV) |
| --- | --- |
| C=C[C@@H](N/C=C\C1CCC1)c1cccs1 | 0.045 |
| C=C[C@@H](N/C=C/C1CCC1)c1cccs1 | 0.000 |

C11H13N3O6S3 (±0.014 eV)

| isomer | enthalpy above the lowest of these (eV) |
| --- | --- |
| CS(=O)(=O)[C@@H]1Cc2snc(NS(=O)(=O)c3ccon3)c2C[C@H]1O | 0.057 |
| CS(=O)(=O)[C@@H]1Cc2snc(NS(=O)(=O)c3ccon3)c2C[C@@H]1O | 0.000 |

C7H11NO5 (±0.01 eV)

| isomer | enthalpy above the lowest of these (eV) |
| --- | --- |
| COC(=O)/C=N\OC(=O)CCCO | 0.017 |
| COC(=O)/C=N/OC(=O)CCCO | 0.000 |

C6H13BN2O4 (±0.02 eV)

| isomer | enthalpy above the lowest of these (eV) |
| --- | --- |
| CC(=O)C[C@@H](N)C(=O)NCB(O)O | 0.105 |
| CC(=O)CCNC(=O)[C@@H](N)B(O)O | 0.000 |

C15H16OS (±0.012 eV)

| isomer | enthalpy above the lowest of these (eV) |
| --- | --- |
| COc1ccc([C@@H]2CC[C@@H]2c2cccs2)cc1 | 0.059 |
| COc1ccc([C@@H]2CC[C@H]2c2cccs2)cc1 | 0.000 |

C10H15NO (±0.02 eV)

| isomer | enthalpy above the lowest of these (eV) |
| --- | --- |
| C#CCC(=C)CO/C=C/N(C)C | 3.975 |
| C[N+](C)([O-])CCc1ccccc1 | 2.491 |
| C=C(CC#N)CO/C=C/C(C)C | 1.738 |
| C=C(/C=C/C1CCC1)NC(C)=O | 1.340 |
| COCC[C@@H](N)c1ccccc1 | 0.606 |
| COC[C@@H](N)Cc1ccccc1 | 0.555 |
| CN(C)[C@@H](O)Cc1ccccc1 | 0.470 |
| CC[C@@H](N)COc1ccccc1 | 0.405 |
| N[C@@H](CCCO)c1ccccc1 | 0.154 |
| N[C@@H](CCO)Cc1ccccc1 | 0.099 |
| Cc1ccc([C@@H](N)CCO)cc1 | 0.050 |
| Cc1ccc(C[C@@H](N)CO)cc1 | 0.000 |

C11H13NO3S (±0.03 eV)

| isomer | enthalpy above the lowest of these (eV) |
| --- | --- |
| C=CCNC(=O)c1cccc(S(C)(=O)=O)c1 | 1.383 |
| C=C[C@@H](NC(=O)c1ccccc1)S(C)(=O)=O | 1.256 |
| C=Cc1cccc(C(=O)NCS(C)(=O)=O)c1 | 1.139 |
| COC(=O)[C@@H](NC(=O)c1ccccc1)SC | 0.366 |
| CSCNC(=O)c1cccc(OC(C)=O)c1 | 0.223 |
| COC(=O)c1cccc(C(=O)NCSC)c1 | 0.208 |
| CS[C@@H](NC(=O)c1ccccc1)OC(C)=O | 0.164 |
| CSc1cccc(C(=O)NCOC(C)=O)c1 | 0.000 |

C9H10N2O3 (±0.01 eV)

| isomer | enthalpy above the lowest of these (eV) |
| --- | --- |
| COc1ccc([C@@H]2N[C@@H]2[N+](=O)[O-])cc1 | 0.130 |
| COc1ccc([C@@H]2N[C@H]2[N+](=O)[O-])cc1 | 0.000 |